Vibrations of N/C=C/c1cccc(-c2ccco2)c1, C12H11NO (calculated, gas phase, harmonic):

Frequencies (harmonic, cm-1): 26, 53, 82, 100, 140, 181, 269, 279, 324, 360, 380, 403, 451, 478, 574, 604, 619, 636, 689, 694, 701, 743, 794, 814, 835, 877, 878, 900, 909, 910, 953, 967, 987, 1013, 1033, 1072, 1088, 1104, 1119, 1187, 1188, 1201, 1245, 1256, 1308, 1324, 1339, 1354, 1389, 1417, 1456, 1524, 1543, 1619, 1628, 1655, 1660, 1720, 3142, 3174, 3182, 3189, 3203, 3205, 3259, 3270, 3293, 3566, 3674
Zero-point energy: 126.1 kcal/mol
Entropy at 298.15 K (vibrations below 60 cm^-1 counted as 60): 457.9 J/(mol K)
Rotational constants (GHz): 1.196, 0.396, 0.298